## Reaction enthalpies from bond strengths (calculated, isolated molecules, 298.15 K, bond dissociation enthalpies in kJ/mol, ±2 kJ/mol)

CC(=O)NCS(=O)(=O)NCC(C)C + [H][H] → CC(N)=O + CC(C)CNS(C)(=O)=O
Broken: N-C in CC(=O)NCS(=O)(=O)NCC(C)C 415.5, H-H in [H][H] 435.4
Formed: N-H in CC(N)=O 466.9, C-H in CC(C)CNS(C)(=O)=O 434.0
ΔH = 850.9 - 900.9 = -50.0 kJ/mol

NCOC(=O)C(O)O + OO → O=C(OCO)C(O)O + NO
Broken: C-N in NCOC(=O)C(O)O 383.1, O-O in OO 209.5
Formed: C-O in O=C(OCO)C(O)O 418.4, N-O in NO 265.9
ΔH = 592.6 - 684.3 = -91.7 kJ/mol

COCC(C)=CC(C)C + C → CC + COCC=CC(C)C
Broken: C-C in COCC(C)=CC(C)C 418.7, C-H in C 438.0
Formed: C-C in CC 376.5, C-H in COCC=CC(C)C 458.1
ΔH = 856.7 - 834.6 = 22.1 kJ/mol